A distorted molecule: calculated positions (bohr), relaxed positions (bohr), forces (hartree/bohr, ±0.00018) and work on the way back, half of force times distance (hartree); atoms in the order of the SMILES, hydrogens last

COCc1ccc(C(=O)O)cc1

atom	x (bohr)	y (bohr)	z (bohr)	x0 (bohr)	y0 (bohr)	z0 (bohr)	Fx (hartree/bohr)	Fy (hartree/bohr)	Fz (hartree/bohr)	work (hartree)
C1	2.091	5.120	-2.789	2.281	5.152	-2.585	0.1387	0.0273	0.1179	0.0256
O2	0.274	4.315	-4.090	0.347	4.092	-4.090	-0.0876	-0.1000	-0.0828	0.0080
C3	0.408	1.483	-4.326	0.594	1.449	-4.321	0.0631	0.0467	-0.1062	0.0048
C4	-0.052	0.171	-2.151	0.064	0.060	-1.887	-0.0438	-0.0545	0.1337	0.0181
C5	1.655	-1.655	-1.287	1.630	-1.893	-1.074	-0.0194	-0.0803	0.0846	0.0188
C6	1.285	-3.405	1.064	1.114	-3.177	1.156	-0.0968	0.1364	-0.0281	0.0225
C7	-0.955	-2.467	2.623	-0.978	-2.500	2.600	0.0781	-0.0876	-0.0016	0.0006
C8	-1.353	-4.069	5.068	-1.442	-3.902	4.979	-0.3886	0.5515	-0.2452	0.0743
O9	-0.283	-5.488	5.620	-0.133	-5.590	5.771	0.4268	-0.5621	0.2182	0.0772
O10	-3.433	-3.219	6.260	-3.521	-3.096	6.220	-0.0309	0.0346	-0.0071	0.0036
C11	-2.611	-0.738	1.856	-2.552	-0.539	1.805	-0.0084	0.0649	-0.0760	0.0081
C12	-2.257	0.635	-0.511	-2.029	0.726	-0.431	0.0347	-0.0095	-0.0033	0.0034
H13	1.879	7.101	-2.497	1.973	7.180	-2.552	0.0061	0.0205	-0.0069	0.0013
H14	4.233	4.609	-3.310	4.141	4.757	-3.399	-0.0422	0.0117	-0.0075	0.0031
H15	2.184	4.459	-0.695	2.232	4.421	-0.655	-0.0094	-0.0001	-0.0235	-0.0007
H16	-0.796	0.866	-5.901	-0.767	0.886	-5.761	-0.0029	0.0132	0.0048	0.0004
H17	2.517	0.816	-5.019	2.489	0.956	-5.000	-0.0464	0.0273	0.0128	0.0027
H18	3.227	-2.574	-2.064	3.268	-2.403	-2.185	0.0254	0.0143	-0.0372	0.0040
H19	2.564	-4.707	1.816	2.316	-4.691	1.810	0.0185	-0.0181	0.0026	-0.0024
H20	-3.653	-4.198	7.710	-3.632	-4.124	7.721	-0.0055	-0.0176	0.0275	-0.0006
H21	-4.211	-0.169	2.904	-4.168	-0.022	2.935	-0.0115	-0.0009	0.0147	-0.0001
H22	-3.420	2.282	-1.082	-3.226	2.261	-1.051	0.0020	-0.0176	0.0085	0.0005

Sum of the work: 0.2733 hartree. Energy above the relaxed shape: 0.2434 hartree